Enthalpies of homolysis (computed, gas phase, 298.15 K, some bonds left out, machine-learned potential, ±2 kJ/mol):

COCCC(Br)c1ccc([N+](=O)[O-])cc1:

bond,radicals formed,enthalpy of homolysis (kJ/mol)
C-O,[CH3] + [O]CCC(Br)c1ccc([N+](=O)[O-])cc1,355
C-O,C[O] + [CH2]CC(Br)c1ccc([N+](=O)[O-])cc1,365
C-C,[CH2]OC + [CH2]C(Br)c1ccc([N+](=O)[O-])cc1,361
C-C,[CH2]COC + O=[N+]([O-])c1ccc([CH]Br)cc1,333
C-Br,COCC[CH]c1ccc([N+](=O)[O-])cc1 + [Br],245
C-C,COCC[CH]Br + O=[N+]([O-])c1cc[c]cc1,431
C-H,[CH2]OCCC(Br)c1ccc([N+](=O)[O-])cc1 + [H],405
C-H,CO[CH]CC(Br)c1ccc([N+](=O)[O-])cc1 + [H],400
C-H,COC[CH]C(Br)c1ccc([N+](=O)[O-])cc1 + [H],409
C-H,COCC[C](Br)c1ccc([N+](=O)[O-])cc1 + [H],365
C-H,COCCC(Br)c1[c]cc([N+](=O)[O-])cc1 + [H],475
C-H,COCCC(Br)c1c[c]c([N+](=O)[O-])cc1 + [H],484

COCCC(Cl)Br:

bond,radicals formed,enthalpy of homolysis (kJ/mol)
C-O,[CH3] + [O]CCC(Cl)Br,355
C-O,C[O] + [CH2]CC(Cl)Br,364
C-C,[CH2]OC + [CH2]C(Cl)Br,364
C-C,[CH2]COC + Cl[CH]Br,377
C-Cl,COCC[CH]Br + [Cl],339
C-Br,COCC[CH]Cl + [Br],277
C-H,[CH2]OCCC(Cl)Br + [H],405
C-H,CO[CH]CC(Cl)Br + [H],397
C-H,COC[CH]C(Cl)Br + [H],416
C-H,COCC[C](Cl)Br + [H],405